Vibrations, calculated (isolated molecules, harmonic):

FCCO/C=C\[SiH3], C4H9FOSi

Vibrational wavenumbers, cm⁻¹: 28, 67, 90, 102, 128, 302, 343, 362, 490, 569, 672, 686, 732, 775, 879, 942, 949, 953, 965, 970, 1012, 1105, 1140, 1166, 1238, 1284, 1338, 1389, 1412, 1437, 1491, 1504, 1659, 2245, 2249, 2253, 3043, 3062, 3114, 3128, 3158, 3194
Zero-point energy: 320.8 kJ/mol
Entropy at 298.15 K (vibrations below 60 cm^-1 counted as 60): 397.5 J/(mol K)
Rotational constants (GHz): 4.664, 0.937, 0.900

FCCO/C=C\c1cccs1, C8H9FOS

Vibrational wavenumbers, cm⁻¹: 23, 36, 86, 98, 128, 198, 243, 312, 353, 430, 497, 541, 556, 604, 646, 701, 740, 759, 795, 846, 870, 883, 915, 918, 952, 1027, 1061, 1093, 1107, 1139, 1150, 1179, 1258, 1280, 1294, 1341, 1393, 1401, 1433, 1440, 1476, 1497, 1504, 1562, 1699, 3043, 3060, 3112, 3124, 3185, 3205, 3217, 3251, 3256
Zero-point energy: 406.2 kJ/mol
Entropy at 298.15 K (vibrations below 60 cm^-1 counted as 60): 435.2 J/(mol K)
Rotational constants (GHz): 2.553, 0.405, 0.375

FCO/C=C/CCl, C4H6ClFO

Vibrational wavenumbers, cm⁻¹: 61, 91, 128, 218, 294, 350, 374, 531, 661, 722, 839, 900, 964, 1030, 1050, 1119, 1169, 1210, 1245, 1288, 1312, 1342, 1379, 1457, 1495, 1532, 1712, 3066, 3094, 3156, 3164, 3207, 3210
Zero-point energy: 259.4 kJ/mol
Entropy at 298.15 K (vibrations below 60 cm^-1 counted as 60): 368.8 J/(mol K)
Rotational constants (GHz): 5.197, 0.829, 0.791

FCO/C=C/Cl, C3H4ClFO

Vibrational wavenumbers, cm⁻¹: 122, 141, 210, 268, 358, 488, 619, 792, 904, 942, 1016, 1047, 1177, 1226, 1288, 1320, 1349, 1455, 1529, 1679, 3062, 3166, 3232, 3248
Zero-point energy: 183.3 kJ/mol
Entropy at 298.15 K (vibrations below 60 cm^-1 counted as 60): 336.1 J/(mol K)
Rotational constants (GHz): 7.807, 1.283, 1.142

FCO/C=C\Cl, C3H4ClFO

Vibrational wavenumbers, cm⁻¹: 30, 118, 151, 329, 460, 538, 708, 719, 798, 883, 1023, 1060, 1178, 1204, 1262, 1327, 1374, 1454, 1539, 1712, 3061, 3167, 3190, 3253
Zero-point energy: 182.7 kJ/mol
Entropy at 298.15 K (vibrations below 60 cm^-1 counted as 60): 342.2 J/(mol K)
Rotational constants (GHz): 9.689, 1.185, 1.128